Calculated geometry (isolated molecules, Å, at the energy minimum):

28
C12H13F3
H -1.232 -1.919 -1.193
C -0.262 -0.467 0.791
H -1.347 1.783 -1.607
H 1.886 -1.805 3.742
C 1.600 -1.781 1.613
H -2.089 0.336 0.102
F 0.277 3.518 -0.894
C 0.495 0.753 -2.010
F 1.113 2.102 0.492
H -1.413 0.515 2.308
C 0.197 -0.607 3.168
H -0.628 -0.331 -3.522
C 0.828 -1.307 0.558
C 1.289 -1.432 2.922
H 2.442 -2.429 1.412
C -0.005 2.427 -0.161
C -0.534 1.324 -1.039
H -2.269 -0.730 -1.960
H 0.760 1.458 -2.795
C -0.567 -0.131 2.111
C -1.285 -0.882 -1.517
H -0.062 -0.336 4.182
H 0.534 -1.326 -2.676
H 1.405 0.507 -1.464
C -0.185 -0.518 -2.546
F -0.908 2.802 0.759
C -1.119 0.084 -0.327
H 1.079 -1.608 -0.450
SMILES: FC(F)(F)[C@H]1CCC[C@H]1c1ccccc1